Geometry, calculated (gas phase, Å, at the energy minimum)

CC(=N)OC(C)=O, C4H7NO2

Rotational constants (GHz): 5.409, 1.893, 1.427

14
CC(=N)OC(C)=O
H 0.8171 2.3758 -0.8405
O -0.2649 -1.4698 1.5210
C 1.4927 1.5291 -0.9491
H 1.5551 -0.6415 1.5217
O -0.1625 0.0737 -0.1466
C -0.7722 -0.8834 0.6032
H -2.6516 -1.8558 0.7153
C -2.1706 -1.0966 0.1097
N 1.9751 0.0699 0.9324
C 1.1691 0.4836 0.0626
H 2.5175 1.8526 -0.8075
H -2.7242 -0.1619 0.1642
H 1.3641 1.1297 -1.9534
H -2.1448 -1.4055 -0.9330

C[S@@](=O)[C@@H](N)C(=O)NCc1ccc([N+](=O)[O-])cc1, C10H13N3O4S

Rotational constants (GHz): 0.681, 0.193, 0.173

31
C[S@@](=O)[C@@H](N)C(=O)NCc1ccc([N+](=O)[O-])cc1
O 1.1644 -1.3362 -2.1797
C -0.8068 1.0021 -1.4196
H 0.0240 2.8365 2.2742
H -3.0153 0.2634 -1.8269
C 0.3887 1.8190 2.3087
H 0.3569 2.9171 -0.0443
H -2.9522 0.0141 -3.4509
N -2.5658 -0.2694 -2.5645
H 1.9937 2.3264 -0.3269
C -0.7689 -2.4909 -3.5403
H -0.3596 -1.9609 -4.3989
H -1.8525 -2.5577 -3.5802
C 1.2792 -0.8201 2.3746
C 1.3337 -0.0949 1.1930
H -0.3264 -3.4806 -3.4650
O -1.6837 1.5185 -0.7481
H -0.7071 0.2604 -3.4507
H 1.1421 0.6109 -1.7261
O 0.2518 -0.4004 5.7450
H 1.7074 -0.5725 0.2958
O 1.1226 -2.1142 4.7475
C 0.8924 1.2290 1.1525
C 0.7775 -0.2007 3.5094
N 0.7120 -0.9629 4.7621
C 0.9661 2.0206 -0.1334
C -1.1562 -0.0278 -2.4978
C 0.3280 1.1093 3.5007
H -0.0667 1.5456 4.4044
N 0.5095 1.2703 -1.2876
S -0.3025 -1.6100 -2.0545
H 1.6139 -1.8438 2.4276

CC[C@@H]1CCN(C(C)(C)C)C1, C10H21N

Rotational constants (GHz): 2.284, 0.589, 0.549

32
CC[C@@H]1CCN(C(C)(C)C)C1
H -2.1343 -0.0182 -1.5354
C -0.8623 0.5024 0.1327
C -1.5206 -0.5365 -0.7950
H 2.0617 2.1977 -0.9803
C 1.4680 1.0872 0.8021
H 0.6627 2.8835 -0.1450
H -2.3371 -3.1144 -1.5185
H -1.7944 -2.0382 0.7000
H -3.1741 -0.9716 0.5054
H -0.9994 1.5124 -0.2814
H 0.8857 0.5272 -1.8834
C -2.4070 -1.5220 -0.0447
C 1.6208 2.3842 -0.0015
C 2.8352 0.4240 0.9467
H 3.2904 0.2217 -0.0219
H -1.3023 0.4883 1.1289
H -3.7102 -2.0263 -1.6948
H 0.7708 0.5016 2.7597
H 2.7391 -0.5163 1.4888
H -0.4764 -1.3548 -2.5625
H 1.8075 -0.8336 -1.2159
H -3.6974 -3.2292 -0.4070
C -3.0750 -2.5322 -0.9666
H 1.6803 2.0216 2.7329
N 0.5466 0.1179 0.1855
H -0.1540 -2.2007 -1.0469
H 2.2763 3.0732 0.5318
C 0.8526 -0.3139 -1.1731
C 0.9467 1.4189 2.1980
H 3.5089 1.0806 1.4974
H 0.0174 1.9856 2.1567
C -0.3263 -1.2199 -1.4926

COc1ccc(/C=C\C(F)F)cc1, C10H10F2O

Rotational constants (GHz): 1.713, 0.364, 0.321

23
COc1ccc(/C=C\C(F)F)cc1
H -2.1644 -3.2117 -0.2348
H 3.4657 2.5946 -0.2443
C -0.6007 1.2605 1.2508
H 2.6711 -0.3605 -0.0667
C -1.6572 0.3805 1.3737
C 0.3495 1.1194 0.2286
C -3.0370 -2.5568 -0.2414
F 3.3171 0.2251 -1.8563
C 2.7301 1.8027 -0.2051
H -2.3827 0.4800 2.1679
C 3.2547 0.4450 -0.5068
C -0.8964 -0.8025 -0.5860
H -3.9053 -3.1061 0.1057
C -1.8067 -0.6642 0.4570
F 4.5314 0.3451 -0.0465
H -0.4951 2.0668 1.9650
H -3.2147 -2.1978 -1.2563
H -1.0064 -1.5812 -1.3242
H 0.8462 -0.0073 -1.5302
O -2.8719 -1.4787 0.6607
C 0.1696 0.0895 -0.6926
H 1.2350 3.0896 0.4303
C 1.4678 2.0681 0.1515

CC(=O)N/C=N\C(=O)CB(O)O, C5H9BN2O4

Rotational constants (GHz): 2.679, 0.369, 0.334

21
CC(=O)N/C=N\C(=O)CB(O)O
B -2.6784 -0.5000 -2.0848
H -0.9943 0.5688 -3.1101
H 3.9959 0.0965 3.0649
C 1.9945 0.1185 2.3668
H -0.5402 0.0476 2.2218
C -0.1253 0.1240 1.2238
H -4.0016 -1.4266 -3.1381
C -1.4563 0.5173 -2.1288
H -1.8985 1.4961 -1.9084
O -3.2464 -0.8490 -3.2708
C 3.4740 0.1162 2.1154
N -0.9309 0.1806 0.2149
O -3.1814 -0.9794 -0.9224
O 1.4823 0.0902 3.4582
H 3.7486 -0.7560 1.5230
H -2.6564 -0.6396 -0.1799
H 3.7592 1.0043 1.5528
O 0.7822 0.1816 -1.3691
C -0.4040 0.2828 -1.0943
H 1.6483 0.1705 0.2706
N 1.2288 0.1556 1.1944